Computed bonds broken and formed (gas phase, 298.15 K, bond dissociation enthalpies in kJ/mol, from a machine-learned potential, ±3 kJ/mol):

O=C(O)c1ccc(Cc2ccccc2)o1 + CCl (chloromethane) -> COC(=O)c1ccc(Cc2ccccc2)o1 + Cl (hydrogen chloride): ΔH 12 kJ/mol
  broken: O-H in O=C(O)c1ccc(Cc2ccccc2)o1 461, C-Cl in CCl (chloromethane) 350
  formed: O-C in COC(=O)c1ccc(Cc2ccccc2)o1 368, H-Cl in Cl (hydrogen chloride) 431

O=c1cc(CO)oc2ccccc12 + F (hydrogen fluoride) -> O=c1cc(CF)oc2ccccc12 + O (water): ΔH 5 kJ/mol
  broken: C-O in O=c1cc(CO)oc2ccccc12 338, F-H in F (hydrogen fluoride) 570
  formed: C-F in O=c1cc(CF)oc2ccccc12 407, O-H in O (water) 496